## Proton affinities, calculated (isolated molecules, 298.15 K, ±2 kJ/mol)

### CSc1c[nH]c(CO)n1

ion formed	atom	proton affinity (kJ/mol)
CSc1c[nH]c(CO)[nH+]1	N	964
C[SH+]c1c[nH]c(CO)n1	S	874

### CSc1c[nH]c(Cl)n1

ion formed	atom	proton affinity (kJ/mol)
CSc1c[nH]c(Cl)[nH+]1	N	925
C[SH+]c1c[nH]c(Cl)n1	S	846

### CSc1c[nH]c(N(C)C)n1

ion formed	atom	proton affinity (kJ/mol)
CSc1c[nH]c(N(C)C)[nH+]1	N	991
CSc1c[nH]c([NH+](C)C)n1	N	900
C[SH+]c1c[nH]c(N(C)C)n1	S	889

### CSc1c[nH]c(OC(C)=O)n1

ion formed	atom	proton affinity (kJ/mol)
CSc1c[nH]c(OC(C)=O)[nH+]1	N	953
C[SH+]c1c[nH]c(OC(C)=O)n1	S	866

### CSc1nc(-c2ccccc2)c[nH]1

ion formed	atom	proton affinity (kJ/mol)
CSc1[nH]cc(-c2ccccc2)[nH+]1	N	965
C[SH+]c1nc(-c2ccccc2)c[nH]1	S	818

### CSc1nc(C#N)c[nH]1

ion formed	atom	proton affinity (kJ/mol)
CSc1[nH]cc(C#N)[nH+]1	N	896
CSc1nc(C#[NH+])c[nH]1	N	830
C[SH+]c1nc(C#N)c[nH]1	S	767